## Computed electron affinities of radicals (isolated molecules, 298.15 K, from a machine-learned potential, ±0.03 eV)

radical	anion	electron affinity (eV)
CS(=O)[C](Nc1ccc([N+](=O)[O-])cc1)C(=O)O	CS(=O)[C-](Nc1ccc([N+](=O)[O-])cc1)C(=O)O	2.901
[CH2]S(=O)C(Nc1ccc([N+](=O)[O-])cc1)C(=O)O	[CH2-]S(=O)C(Nc1ccc([N+](=O)[O-])cc1)C(=O)O	3.086
CS(=O)C([N]c1ccc([N+](=O)[O-])cc1)C(=O)O	CS(=O)C([N-]c1ccc([N+](=O)[O-])cc1)C(=O)O	3.481
CS(=O)C(Nc1ccc([N+](=O)[O-])cc1)C([O])=O	CS(=O)C(Nc1ccc([N+](=O)[O-])cc1)C(=O)[O-]	4.438